**Calculated enthalpies of isomers (isolated molecules, 298.15 K)**

**C14H23N3O3S (±1.3 kJ/mol)**

| isomer | relative enthalpy (kJ/mol) |
| --- | --- |
| C#C[C@@H]1[C@H](O)C[C@]2(S(=O)(=O)NC3NCCCN3)CCC[C@@H]12 | 41.7 |
| C#C[C@@H]1[C@@H](O)C[C@]2(S(=O)(=O)NC3NCCCN3)CCC[C@@H]12 | 39.8 |
| C#C[C@@H]1[C@@H](O)C[C@@]2(S(=O)(=O)NC3NCCCN3)CCC[C@@H]12 | 0.0 |

**C8H15ClO2 (±0.9 kJ/mol)**

| isomer | relative enthalpy (kJ/mol) |
| --- | --- |
| C[C@@H]1C[C@@H](C)OCO[C@H](Cl)C1 | 5.4 |
| C[C@H]1C[C@@H](C)OCO[C@@H](Cl)C1 | 2.1 |
| C[C@@H]1C[C@H](C)OCO[C@@H](Cl)C1 | 0.7 |
| C[C@@H]1C[C@@H](C)OCO[C@@H](Cl)C1 | 0.0 |

**C13H11N7 (±1.3 kJ/mol)**

| isomer | relative enthalpy (kJ/mol) |
| --- | --- |
| NCc1ncnc(/C=N\c2cnc3ccccc3n2)n1 | 2.9 |
| NCc1ncnc(/C=N/c2cnc3ccccc3n2)n1 | 0.0 |

**C14H13NOS (±1.1 kJ/mol)**

| isomer | relative enthalpy (kJ/mol) |
| --- | --- |
| C[S@@](=O)c1cccc(/C=C\c2ccncc2)c1 | 9.3 |
| C[S@@](=O)c1cccc(/C=C/c2ccncc2)c1 | 0.0 |

**C10H13O2P (±1 kJ/mol)**

| isomer | relative enthalpy (kJ/mol) |
| --- | --- |
| CP(C)[C@@H](C=O)/C=C\c1ccco1 | 0.3 |
| CP(C)[C@@H](C=O)/C=C/c1ccco1 | 0.0 |

**C10H11NS (±2 kJ/mol)**

| isomer | relative enthalpy (kJ/mol) |
| --- | --- |
| C#CCNc1cccc(SC)c1 | 117.8 |
| CSC1=C[C@@H](c2ccncc2)C1 | 66.8 |
| C=C(C)/C=C/C=N/c1cccs1 | 64.6 |
| C=C(/C=C/S)c1ccc(N)cc1 | 0.0 |

**C14H23F4N3O (±1.3 kJ/mol)**

| isomer | relative enthalpy (kJ/mol) |
| --- | --- |
| N[C@@H]1C[C@@H](NC(=O)NC[C@@H]2CC[C@H](C(F)F)C2)[C@H](C(F)F)C1 | 6.7 |
| N[C@@H]1C[C@@H](NC(=O)NC[C@H]2CC[C@H](C(F)F)C2)[C@H](C(F)F)C1 | 5.5 |
| N[C@@H]1C[C@H](C(F)F)[C@H](NC(=O)NC[C@@H]2CC[C@@H](C(F)F)C2)C1 | 1.9 |
| N[C@@H]1C[C@@H](NC(=O)NC[C@@H]2CC[C@@H](C(F)F)C2)[C@H](C(F)F)C1 | 0.0 |

**C10H14S (±0.9 kJ/mol)**

| isomer | relative enthalpy (kJ/mol) |
| --- | --- |
| C=CC/C=C/SC(C=C)C=C | 1.5 |
| C=CC/C=C\SC(C=C)C=C | 0.0 |